# Calculated geometry (isolated molecules, Å, at the energy minimum)

30
C11H17NO
H -2.9678 -0.4102 2.1735
N -0.1717 -0.6952 -0.6609
H 1.3030 -1.9698 0.0168
C 3.3021 -0.4143 0.0132
H 2.1866 -2.4875 -2.3431
C 1.1989 -2.1197 -2.0903
H 0.3016 -3.0099 -3.7646
H -1.5109 1.6170 -0.2773
C 2.2698 -0.2778 -0.8201
C -2.8570 1.7273 2.2351
C -1.3734 1.8315 1.9235
C -0.3698 0.0367 0.5054
C -1.0778 1.1671 0.6103
H -0.4769 -0.2007 -1.4879
H 3.0366 1.4849 -1.7688
C 0.1647 -2.4092 -2.8775
H 0.0807 -0.4087 1.3863
H -0.8377 -2.0775 -2.6476
H 1.9625 0.5175 -2.7908
H 4.1168 0.2968 0.0227
H 3.3567 -1.2441 0.7057
C -3.3367 0.4105 2.7879
O -3.6111 2.6506 2.0198
H -4.4209 0.3954 2.8296
H -1.1194 2.8904 1.8931
H 1.2943 1.5032 -1.4936
H -0.7970 1.3469 2.7140
H -2.9298 0.2744 3.7910
C 2.1392 0.8709 -1.7735
C 1.1442 -1.2966 -0.8319
SMILES: C=C[C@H](N/C=C/CC(C)=O)C(=C)C

30
C11H17NO
H -4.0500 -0.3831 -1.3905
H 0.7519 0.9917 1.9049
C -2.4622 1.0113 -1.0814
O -1.5298 1.4435 -1.7302
H -1.5595 1.4796 0.7741
H 1.6885 -1.9525 -0.2725
C 1.5981 -0.8727 -0.1133
H -0.5383 -2.1769 0.6388
H 2.2304 1.5458 1.1324
C 1.8230 0.8004 1.8174
C -0.7742 -1.1543 0.3693
H -2.6953 -1.2776 1.1742
H 2.9981 -1.3447 3.0375
C -1.9708 -0.6346 0.6991
H -3.2742 1.0503 0.9081
C -2.3359 0.8001 0.4144
H 0.0375 0.4539 -0.5738
H -3.6804 0.6469 -2.8014
C 2.4992 -0.1836 -1.1026
H -4.5450 1.3034 -1.3914
C 2.0639 -0.5862 1.3044
H 2.8388 1.0471 -2.7630
N 0.2139 -0.5108 -0.3339
C -3.7645 0.6154 -1.7200
H 2.7867 -2.5376 1.6407
H 1.0648 0.7884 -2.3252
C 2.6463 -1.5389 2.0335
H 2.2763 0.9383 2.7963
C 2.1068 0.5928 -2.1113
H 3.5560 -0.3550 -0.9343
SMILES: C=C[C@H](N/C=C\CC(C)=O)C(=C)C

26
C9H13NO3
H 3.2696 -1.6516 -4.0451
C 1.0267 -0.2341 -1.7676
H 0.1146 0.2238 -2.1527
H 2.1507 0.4329 -3.5184
O -2.4116 -0.5776 1.6607
C 1.9729 -0.4503 -2.9179
H 2.5513 0.3805 -0.5525
C -0.4723 0.9676 0.3875
C 0.6426 -1.5549 -1.1098
N 1.6272 0.6795 -0.8243
C 2.5952 -1.5913 -3.2038
C -1.2098 1.4900 1.5744
O -0.5144 -2.0360 -1.5924
C 0.8531 1.0891 0.2620
H -1.8928 0.7468 4.3041
H -3.0373 1.8598 3.5729
H -0.5225 1.8670 2.3357
O 1.3002 -2.1161 -0.2755
H -3.4960 0.1523 3.8271
H -1.0656 0.4561 -0.3581
C -2.6886 0.8275 3.5622
H -0.6957 -2.8564 -1.1151
H 1.4295 1.5781 1.0381
C -2.1310 0.4637 2.2100
H -1.8522 2.3395 1.3109
H 2.4561 -2.4859 -2.6124
SMILES: C=C[C@H](N/C=C/CC(C)=O)C(=O)O

28
C10H15NO2
H -0.8780 -1.2863 -2.5391
C -1.0236 -2.1055 -1.8498
C -1.7906 2.6221 1.5906
O -2.6212 2.2538 2.3919
H 0.3088 3.0580 1.5394
C 2.3284 -3.2276 0.2648
H 1.8137 -3.2178 1.2247
N 0.8442 -0.0585 -1.2064
H -0.4445 -3.0219 -0.0558
H 1.7754 0.1581 -1.5278
O 3.1013 -1.3932 -1.0380
C -1.0532 1.0114 -0.1226
C 0.8128 -1.2308 -0.3848
H -1.5193 3.0598 -0.4964
H 1.8745 -4.0089 -0.3449
C -1.8828 2.2388 0.1244
C -0.5994 3.4520 1.9940
H 0.3178 1.9308 -1.4231
H 0.6659 -0.9561 0.6741
C -0.2788 -2.2092 -0.7531
C 0.0319 1.0195 -0.9107
H -2.9327 2.0557 -0.1031
H -1.3764 0.1001 0.3643
H -0.7384 4.4678 1.6201
H -0.5059 3.4764 3.0749
H -1.7948 -2.8299 -2.0654
H 3.3820 -3.4486 0.4011
C 2.1830 -1.9100 -0.4434
SMILES: C=C[C@H](N/C=C/CC(C)=O)C(C)=O

28
C10H15NO2
C -2.4881 -0.7469 0.5050
C -0.8471 1.1037 0.4442
H -3.4068 -3.6913 2.1239
C -3.5821 -2.6695 1.8029
O -1.2962 -2.7233 1.1411
N 0.3080 1.7945 0.0799
C 1.1698 0.7129 -1.9425
H 1.6004 0.1238 0.0650
H 1.3289 -0.6494 -3.5412
C 3.9176 1.3878 0.0390
O 3.1098 2.1784 0.9216
H 1.8721 -1.2713 -1.8879
C 1.4768 -0.4615 -2.4881
H -3.8488 -2.0557 2.6641
H 4.8357 1.8617 -0.2816
H -1.5181 1.6931 1.0590
C -2.3399 -2.1108 1.1553
H -3.1573 -0.8988 -0.3513
H 0.6261 2.4046 0.8181
H 2.6331 2.7988 -1.0455
H 0.7543 1.5130 -2.5450
H -3.0326 -0.0902 1.1882
C 2.6377 1.9230 -0.4047
H -4.4216 -2.6321 1.1088
C 1.4138 1.0490 -0.4971
H 3.9851 0.3403 0.3034
H -0.5391 -0.7459 -0.5215
C -1.1916 -0.1382 0.0867
SMILES: C=C[C@H](N/C=C/CC(C)=O)[C@@H]1CO1